Enthalpies of isomers, calculated (isolated molecules, 298.15 K):

**C6H10N2O (±0.19 kcal/mol)**

isomer	ΔH relative to the lowest isomer listed (kcal/mol)
N#C[C@H](CCN)[C@@H]1CO1	0.0
N#C[C@H](CCN)[C@H]1CO1	1.0

**C14H21BrFN3O2S (±0.3 kcal/mol)**

isomer	ΔH relative to the lowest isomer listed (kcal/mol)
Cc1cnc(S(N)(=O)=O)nc1CCC[C@](C)(CBr)[C@H]1C[C@@H]1F	0.0
Cc1cnc(S(N)(=O)=O)nc1CCC[C@](C)(CBr)[C@@H]1C[C@H]1F	1.4
Cc1cnc(S(N)(=O)=O)nc1CCC[C@](C)(CBr)[C@@H]1C[C@@H]1F	2.7
Cc1cnc(S(N)(=O)=O)nc1CCC[C@](C)(CBr)[C@H]1C[C@H]1F	2.8

**C8H10O3Si (±0.5 kcal/mol)**

isomer	ΔH relative to the lowest isomer listed (kcal/mol)
O=CCO[SiH2]Oc1ccccc1	0.0
O=C(O)CO[SiH2]c1ccccc1	4.0
O=C(C[SiH3])C(=O)Cc1ccco1	61.5
O=C(/C=C(\O)[SiH3])Cc1ccco1	63.9

**C8H14O (±0.4 kcal/mol)**

isomer	ΔH relative to the lowest isomer listed (kcal/mol)
C=C[C@H](C)CCC(C)=O	0.0
C[C@H](CCC=O)C1CC1	13.4
C[C@H](C=O)CCC1CC1	14.5

**C6H12N2O2S (±0.2 kcal/mol)**

isomer	ΔH relative to the lowest isomer listed (kcal/mol)
C[S@](=O)[C@@](N)(C#N)CCCO	0.0
C[S@](=O)[C@](N)(C#N)CCCO	0.9

**C7H17NO3 (±0.2 kcal/mol)**

isomer	ΔH relative to the lowest isomer listed (kcal/mol)
CN(C)[C@H](O)[C@H](O)CCCO	0.0
CN(C)[C@H](O)[C@@H](O)CCCO	0.6